Calculated conformers (isolated molecules, atoms numbered as in the SMILES, hydrogens last, ±0.4 kJ/mol):

C=C[C@H](C[C@@H](C=C)[N+](=O)[O-])C(=C)C

conformer: shape, relative energy (kJ/mol)
- 1: C1-C2-C3-C4 -119°; C2-C3-C4-C5 177°; C3-C4-C5-C6 -176°; C4-C5-C6-C7 -120°; C4-C5-N8-O9 -65°, 0.0
- 2: C1-C2-C3-C4 5°; C2-C3-C4-C5 178°; C3-C4-C5-C6 180°; C4-C5-C6-C7 -121°; C4-C5-N8-O9 125°, 0.1
- 3: C1-C2-C3-C4 12°; C2-C3-C4-C5 70°; C3-C4-C5-C6 70°; C4-C5-C6-C7 -120°; C4-C5-N8-O9 98°, 4.0
- 4: C1-C2-C3-C4 2°; C2-C3-C4-C5 178°; C3-C4-C5-C6 -178°; C4-C5-C6-C7 -119°; C4-C5-N8-O9 116°, 5.5
- 5: C1-C2-C3-C4 -120°; C2-C3-C4-C5 69°; C3-C4-C5-C6 171°; C4-C5-C6-C7 -123°; C4-C5-N8-O9 -49°, 7.2

C=C[C@H](C[C@@H](C=C)[N+](=O)[O-])C(=O)OC

- 1: C1-C2-C3-C4 -115°; C2-C3-C4-C5 65°; C3-C4-C5-C6 66°; C4-C5-C6-C7 -124°; C4-C5-N8-O9 113°, 0.0
- 2: C1-C2-C3-C4 -120°; C2-C3-C4-C5 171°; C3-C4-C5-C6 69°; C4-C5-C6-C7 -124°; C4-C5-N8-O9 111°, 0.7
- 3: C1-C2-C3-C4 -121°; C2-C3-C4-C5 -180°; C3-C4-C5-C6 -177°; C4-C5-C6-C7 -5°; C4-C5-N8-O9 127°, 0.8
- 4: C1-C2-C3-C4 -122°; C2-C3-C4-C5 -178°; C3-C4-C5-C6 -177°; C4-C5-C6-C7 -121°; C4-C5-N8-O9 -56°, 3.0
- 5: C1-C2-C3-C4 11°; C2-C3-C4-C5 162°; C3-C4-C5-C6 65°; C4-C5-C6-C7 -122°; C4-C5-N8-O9 -67°, 3.7

C=C[C@@H](C[C@@H](C=C)C(=O)OC)[N+](=O)[O-]

- 1: C1-C2-C3-C4 121°; C2-C3-C4-C5 179°; C3-C4-C5-C6 63°; C4-C5-C6-C7 -116°; C4-C5-C8-O9 -44°, 0.0
- 2: C1-C2-C3-C4 120°; C2-C3-C4-C5 -60°; C3-C4-C5-C6 -179°; C4-C5-C6-C7 -122°; C4-C5-C8-O9 -34°, 3.2
- 3: C1-C2-C3-C4 1°; C2-C3-C4-C5 -179°; C3-C4-C5-C6 59°; C4-C5-C6-C7 -118°; C4-C5-C8-O9 -41°, 4.0
- 4: C1-C2-C3-C4 -113°; C2-C3-C4-C5 46°; C3-C4-C5-C6 168°; C4-C5-C6-C7 -122°; C4-C5-C8-O9 -35°, 9.3